**Deprotonation enthalpies of CN(C)CCC(Br)C#N, calculated (gas phase, 298.15 K, ±2 kJ/mol)**

ion formed: atom; deprotonation enthalpy (kJ/mol)
CN(C)CC[C-](Br)C#N: C; 1508